**Computed reaction enthalpies from bond strengths (isolated molecules, 298.15 K, bond dissociation enthalpies in kcal/mol, from a machine-learned potential, ±0.5 kcal/mol)**

NC(=O)c1cnc(F)cn1 + N (ammonia) → NC(N)=O (urea) + Fc1cnccn1; broken C-C in NC(=O)c1cnc(F)cn1 100.7, N-H in N (ammonia) 107.2; formed C-N in NC(N)=O (urea) 96.9, C-H in Fc1cnccn1 109.8; ΔH 207.9 - 206.7 = 1.2 kcal/mol

CP(C)C=CO + O (water) → OC=CO + CPC; broken C-P in CP(C)C=CO 89.2, O-H in O (water) 118.6; formed C-O in OC=CO 108.5, P-H in CPC 80.1; ΔH 207.8 - 188.6 = 19.2 kcal/mol

COc1ccc(S(C)(=O)=O)s1 + O (water) → COO (methyl hydroperoxide) + CS(=O)(=O)c1cccs1 (2-methylsulfonylthiophene); broken O-C in COc1ccc(S(C)(=O)=O)s1 103.5, O-H in O (water) 118.6; formed O-O in COO (methyl hydroperoxide) 44.1, C-H in CS(=O)(=O)c1cccs1 (2-methylsulfonylthiophene) 117.6; ΔH 222.1 - 161.7 = 60.4 kcal/mol

CS(=O)(=O)C1CC(Cc2ccccc2)CO1 + F (hydrogen fluoride) → FCc1ccccc1 (fluoromethylbenzene) + CS(=O)(=O)C1CCCO1; broken C-C in CS(=O)(=O)C1CC(Cc2ccccc2)CO1 76.9, F-H in F (hydrogen fluoride) 136.3; formed C-F in FCc1ccccc1 (fluoromethylbenzene) 98.9, C-H in CS(=O)(=O)C1CCCO1 98.9; ΔH 213.2 - 197.8 = 15.4 kcal/mol